# Bonds broken and formed (calculated, isolated molecules, 298.15 K, bond dissociation enthalpies in kcal/mol, machine-learned potential, ±0.5 kcal/mol)

Brc1cccnc1 + CCl -> C + Clc1ncccc1Br; broken H-C in Brc1cccnc1 108.5, C-Cl in CCl 83.6; formed H-C in C 104.7, C-Cl in Clc1ncccc1Br 91.9; ΔH 192.1 - 196.6 = -4.5 kcal/mol

C#CCc1ccccn1 + ClCl -> Clc1ccccn1 + C#CCCl; broken C-C in C#CCc1ccccn1 88.2, Cl-Cl in ClCl 57.8; formed C-Cl in Clc1ccccn1 92.8, C-Cl in C#CCCl 69.6; ΔH 146.0 - 162.4 = -16.4 kcal/mol

C#Cc1cccnc1S + N -> NS + C#Cc1cccnc1; broken S-C in C#Cc1cccnc1S 86.2, N-H in N 107.2; formed S-N in NS 66.6, C-H in C#Cc1cccnc1 108.2; ΔH 193.4 - 174.8 = 18.6 kcal/mol

C=C(C)c1ccccn1 + CCl -> C + C=C(CCl)c1ccccn1; broken H-C in C=C(C)c1ccccn1 89.0, C-Cl in CCl 83.6; formed H-C in C 104.7, C-Cl in C=C(CCl)c1ccccn1 71.3; ΔH 172.6 - 176.0 = -3.4 kcal/mol